**Calculated bond lengths and angles of COCC#Cc1ccc(C#N)cc1 (isolated molecules, atoms numbered as in the SMILES, hydrogens last)**

| bond | length (Å) |
| --- | --- |
| C1-O2 | 1.413 |
| O2-C3 | 1.407 |
| C3-C4 | 1.469 |
| C4#C5 | 1.209 |
| C5-C6 | 1.429 |
| C6:C7 | 1.400 |
| C7:C8 | 1.385 |
| C8:C9 | 1.396 |
| C9-C10 | 1.434 |
| C10#N11 | 1.158 |
| C9:C12 | 1.396 |
| C12:C13 | 1.385 |
| C13:C6 | 1.399 |

| angle | value (degrees) |
| --- | --- |
| C1-O2-C3 | 112.2 |
| O2-C3-C4 | 113.1 |
| C3-C4-C5 | 178.8 |
| C4-C5-C6 | 179.1 |
| C5-C6-C7 | 120.0 |
| C5-C6-C13 | 120.5 |
| C7-C6-C13 | 119.4 |
| C6-C7-C8 | 120.4 |
| C7-C8-C9 | 119.8 |
| C8-C9-C10 | 119.8 |
| C8-C9-C12 | 120.2 |
| C10-C9-C12 | 119.9 |
| C9-C10-N11 | 179.9 |
| C9-C12-C13 | 119.8 |